# Computed bond dissociation enthalpies of C#CC1CC(=O)N(O)C1 (gas phase, 298.15 K, machine-learned potential, ±0.5 kcal/mol)

bond: radicals formed, bond dissociation enthalpy (kcal/mol)
C-C: [C]#C + O=C1C[CH]CN1O, 122.6
N-O: C#CC1C[N]C(=O)C1 + [OH], 69.4
C-H: [C]#CC1CC(=O)N(O)C1 + [H], 133.8
C-H: C#C[C]1CC(=O)N(O)C1 + [H], 87.1
C-H: C#CC1[CH]C(=O)N(O)C1 + [H], 96.0
O-H: C#CC1CC(=O)N([O])C1 + [H], 80.3
C-H: C#CC1[CH]N(O)C(=O)C1 + [H], 94.5